Electron affinities of radicals, calculated (gas phase, 298.15 K, from a machine-learned potential, ±3 kJ/mol)

| radical | anion | electron affinity (kJ/mol) |
| --- | --- | --- |
| C[C]1CCCCC1=O | C[C-]1CCCCC1=O | 141.0 |
| COC(=O)C(O)C([N]O)c1cccnc1 | COC(=O)C(O)C([N-]O)c1cccnc1 | 152.5 |
| CC1CCC[CH]C1=O | CC1CCC[CH-]C1=O | 154.4 |
| COC(=O)[C](O)C(NO)c1cccnc1 | COC(=O)[C-](O)C(NO)c1cccnc1 | 159.5 |
| O=C([C]1CCOC([N+](=O)[O-])C1)c1ccoc1 | O=C(c1ccoc1)[C-]1CCOC([N+](=O)[O-])C1 | 222.5 |
| COC(=O)C([O])C(NO)c1cccnc1 | COC(=O)C([O-])C(NO)c1cccnc1 | 298.4 |
| CCCCOP([O])(=O)O | CCCCOP(=O)([O-])O | 422.7 |